**Bond dissociation enthalpy by substituent, calculated (gas phase, 298.15 K, machine-learned potential, ±0.02 eV)**

| substituent | molecule | product | bond dissociation enthalpy (eV) |
| --- | --- | --- | --- |
| H | CNC(=O)C(N)COC | CNC(=O)C([NH])COC + [H] | 4.355 |
| dimethylphosphino | COCC(N)C(=O)NCP(C)C | COCC([NH])C(=O)NCP(C)C + [H] | 4.386 |
| hydroxymethyl | COCC(N)C(=O)NCCO | COCC([NH])C(=O)NCCO + [H] | 4.389 |
| dimethylamino | COCC(N)C(=O)NCN(C)C | COCC([NH])C(=O)NCN(C)C + [H] | 4.415 |
| carboxy | COCC(N)C(=O)NCC(=O)O | COCC([NH])C(=O)NCC(=O)O + [H] | 4.461 |